Bond dissociation enthalpies, computed (isolated molecules, 298.15 K, ±2 kJ/mol)

c1cc(C2CC2)oc1C1CC1:

bond: radicals formed | bond dissociation enthalpy (kJ/mol)
- C-C: [c]1ccc(C2CC2)o1 + [CH]1CC1 | 505
- C-H: [c]1cc(C2CC2)oc1C1CC1 + [H] | 498
- C-H: [CH]1CC1c1ccc(C2CC2)o1 + [H] | 457
- C-H: c1cc(C2CC2)oc1[C]1CC1 + [H] | 399

c1ccc(-c2ccc(-c3ccccc3)o2)cc1:

- C-C: [c]1ccccc1 + [c]1ccc(-c2ccccc2)o1 | 536
- C-H: [c]1cc(-c2ccccc2)oc1-c1ccccc1 + [H] | 500
- C-H: [c]1ccc(-c2ccc(-c3ccccc3)o2)cc1 + [H] | 473
- C-H: [c]1ccccc1-c1ccc(-c2ccccc2)o1 + [H] | 472
- C-H: [c]1cccc(-c2ccc(-c3ccccc3)o2)c1 + [H] | 471

c1ccc(-c2ccc(C3CC3)o2)cc1:

- C-C: [c]1ccccc1 + [c]1ccc(C2CC2)o1 | 535
- C-C: [c]1ccc(-c2ccccc2)o1 + [CH]1CC1 | 511
- C-H: [c]1cc(-c2ccccc2)oc1C1CC1 + [H] | 502
- C-H: [c]1cc(C2CC2)oc1-c1ccccc1 + [H] | 499
- C-H: [c]1ccccc1-c1ccc(C2CC2)o1 + [H] | 474
- C-H: [c]1ccc(-c2ccc(C3CC3)o2)cc1 + [H] | 473
- C-H: [c]1cccc(-c2ccc(C3CC3)o2)c1 + [H] | 471
- C-H: [CH]1CC1c1ccc(-c2ccccc2)o1 + [H] | 458
- C-H: c1ccc(-c2ccc([C]3CC3)o2)cc1 + [H] | 395

c1ccc(Cc2ccc(-c3ccccc3)o2)cc1:

- C-C: [c]1ccc(Cc2ccccc2)o1 + [c]1ccccc1 | 534
- C-H: [c]1cc(-c2ccccc2)oc1Cc1ccccc1 + [H] | 503
- C-H: [c]1cc(Cc2ccccc2)oc1-c1ccccc1 + [H] | 499
- C-H: [c]1ccc(-c2ccc(Cc3ccccc3)o2)cc1 + [H] | 473
- C-H: [c]1ccc(Cc2ccc(-c3ccccc3)o2)cc1 + [H] | 472
- C-H: [c]1ccccc1Cc1ccc(-c2ccccc2)o1 + [H] | 472
- C-H: [c]1ccccc1-c1ccc(Cc2ccccc2)o1 + [H] | 472
- C-H: [c]1cccc(Cc2ccc(-c3ccccc3)o2)c1 + [H] | 471
- C-H: [c]1cccc(-c2ccc(Cc3ccccc3)o2)c1 + [H] | 471
- C-C: [CH2]c1ccccc1 + [c]1ccc(-c2ccccc2)o1 | 420
- C-C: [c]1ccccc1 + [CH2]c1ccc(-c2ccccc2)o1 | 359
- C-H: [CH](c1ccccc1)c1ccc(-c2ccccc2)o1 + [H] | 322

c1ccc(Oc2ccco2)cc1:

- C-H: [c]1ccoc1Oc1ccccc1 + [H] | 508
- C-H: [c]1ccc(Oc2ccccc2)o1 + [H] | 502
- C-H: [c]1coc(Oc2ccccc2)c1 + [H] | 501
- C-H: [c]1ccccc1Oc1ccco1 + [H] | 478
- C-H: [c]1ccc(Oc2ccco2)cc1 + [H] | 475
- C-H: [c]1cccc(Oc2ccco2)c1 + [H] | 471
- C-O: [O]c1ccccc1 + [c]1ccco1 | 366
- C-O: [c]1ccccc1 + [O]c1ccco1 | 254

c1coc(-c2ccco2)c1:

- C-C: [c]1ccco1 + [c]1ccco1 | 565
- C-H: [c]1ccoc1-c1ccco1 + [H] | 505
- C-H: [c]1ccc(-c2ccco2)o1 + [H] | 503
- C-H: [c]1coc(-c2ccco2)c1 + [H] | 502

c1csc(-c2ccc(-c3cccs3)o2)c1:

- C-C: [c]1cccs1 + [c]1ccc(-c2cccs2)o1 | 555
- C-H: [c]1cc(-c2cccs2)oc1-c1cccs1 + [H] | 503
- C-H: [c]1ccc(-c2ccc(-c3cccs3)o2)s1 + [H] | 493
- C-H: [c]1ccsc1-c1ccc(-c2cccs2)o1 + [H] | 485
- C-H: [c]1csc(-c2ccc(-c3cccs3)o2)c1 + [H] | 483

c1csc(-c2ccc(C3CCC3)o2)c1:

- C-C: [c]1cccs1 + [c]1ccc(C2CCC2)o1 | 553
- C-H: [c]1cc(-c2cccs2)oc1C1CCC1 + [H] | 502
- C-H: [c]1cc(C2CCC2)oc1-c1cccs1 + [H] | 501
- C-H: [c]1ccc(-c2ccc(C3CCC3)o2)s1 + [H] | 493
- C-H: [c]1ccsc1-c1ccc(C2CCC2)o1 + [H] | 485
- C-H: [c]1csc(-c2ccc(C3CCC3)o2)c1 + [H] | 483
- C-C: [c]1ccc(-c2cccs2)o1 + [CH]1CCC1 | 479
- C-H: [CH]1CCC1c1ccc(-c2cccs2)o1 + [H] | 423
- C-H: [CH]1CC(c2ccc(-c3cccs3)o2)C1 + [H] | 421
- C-H: c1csc(-c2ccc([C]3CCC3)o2)c1 + [H] | 350